Calculated positions (Å), a relaxed molecule. Atoms in the order of the SMILES, hydrogens last

**O=C(CBr)/N=C/Oc1ccccc1**

Bonds of each atom but hydrogen, with their lengths:
O1: C2 1.209
C2: O1 1.209, C3 1.506, N5 1.403
C3: C2 1.506, Br4 1.942, H14 1.082, H15 1.086
Br4: C3 1.942
N5: C2 1.403, C6 1.267
C6: N5 1.267, O7 1.333, H16 1.086
O7: C6 1.333, C8 1.400
C8: O7 1.400, C9 1.385, C13 1.383
C9: C8 1.385, C10 1.389, H17 1.081
C10: C9 1.389, C11 1.392, H18 1.080
C11: C10 1.392, C12 1.390, H19 1.081
C12: C11 1.390, C13 1.391, H20 1.079
C13: C8 1.383, C12 1.391, H21 1.080

Angles: O1–C2–C3 122°, O1–C2–N5 125°, C3–C2–N5 113°, C2–C3–Br4 109°, C2–N5–C6 115°, N5–C6–O7 124°, C6–O7–C8 117°, O7–C8–C9 119°, O7–C8–C13 118°, C9–C8–C13 122°, C8–C9–C10 119°, C9–C10–C11 120°, C10–C11–C12 120°, C11–C12–C13 120°, C8–C13–C12 119°

atom x y z
O1 0.773 -0.188 -3.767
C2 0.458 0.519 -2.838
C3 -0.034 1.928 -3.043
Br4 1.185 3.170 -2.180
N5 0.438 0.111 -1.496
C6 1.429 -0.587 -1.127
O7 1.550 -1.112 0.092
C8 0.504 -0.881 0.994
C9 0.443 0.327 1.668
C10 -0.562 0.513 2.609
C11 -1.482 -0.500 2.862
C12 -1.400 -1.704 2.173
C13 -0.399 -1.902 1.227
H14 -0.052 2.172 -4.097
H15 -1.001 2.075 -2.571
H16 2.290 -0.822 -1.745
H17 1.164 1.102 1.450
H18 -0.624 1.449 3.144
H19 -2.260 -0.350 3.597
H20 -2.111 -2.492 2.370
H21 -0.311 -2.829 0.680